# Isomers of C10H12OS (calculated, gas phase, 298.15 K, ±2 kJ/mol)

isomer	enthalpy above the lowest of these (kJ/mol)
OCCc1cccc2c1CCS2	0
CSc1cccc(CC(C)=O)c1	10
CSc1cccc(CCC=O)c1	37
OCC/C=C/c1cccc(S)c1	71
Cc1ccc([C@@H](O)/C=C\S)cc1	72
C[S@@](=O)[C@H]1C[C@@H]1c1ccccc1	157